Calculated deprotonation enthalpies (isolated molecules, 298.15 K, ±0.5 kcal/mol)

C=CN(C)C[N+](=O)[O-]

ion formed	atom	deprotonation enthalpy (kcal/mol)
C=CN(C)[CH-][N+](=O)[O-]	C	352.1

CC(C)C=CN(C)CS

ion formed	atom	deprotonation enthalpy (kcal/mol)
CC(C)C=CN(C)C[S-]	S	348.6